Tautomeric equilibria (calculated, gas phase, 298.15 K, ±0.5 kcal/mol):

tautomer A: tautomer B, ΔH (A to B) (kcal/mol), ΔG (A to B) (kcal/mol), B at equilibrium (%)
C=C(O)Nc1ccc(C#N)cc1: CC(=O)Nc1ccc(C#N)cc1, -23.7, -24.4, >99
CN(C=CO)C(=O)CBr: CN(CC=O)C(=O)CBr, -4.2, -4.9, >99
CN(CC=O)C(O)=CBr: CN(CC=O)C(=O)CBr, -21.0, -21.4, >99
CN(C=CO)C(O)=CBr: CN(CC=O)C(=O)CBr, -26.2, -26.7, >99
OC(Cc1cccs1)=NCCF: O=C(Cc1cccs1)NCCF, -14.9, -15.5, >99
OC(=Cc1cccs1)NCCF: O=C(Cc1cccs1)NCCF, -20.5, -20.9, >99
C#CCC(N)(C#N)C(=C)O: C#CCC(N)(C#N)C(C)=O, -10.6, -11.6, >99